# Reaction enthalpies from bond strengths, calculated (gas phase, 298.15 K, bond dissociation enthalpies in kJ/mol, from a machine-learned potential, ±2 kJ/mol)

CC(=O)c1cscc1C + ClCl -> Cl + CC(=O)c1csc(Cl)c1C
Broken: H-C in CC(=O)c1cscc1C 493, Cl-Cl in ClCl 242
Formed: H-Cl in Cl 431, C-Cl in CC(=O)c1csc(Cl)c1C 412
ΔH = 735 - 843 = -108 kJ/mol